Enthalpies of isomers, calculated (gas phase, 298.15 K, ±1.1 kJ/mol):

C8H10O4

isomer: ΔH relative to the lowest isomer listed (kJ/mol)
COC(=O)/C=C/C(=O)CC(C)=O: 0
COC(=O)/C=C\C(=O)CC(C)=O: 14

C9H15N3O3S

CCO[C@@H]1CCCO[C@H]1COc1nnsn1: 0
CCO[C@@H]1CCCO[C@@H]1COc1nnsn1: 7

C14H25N7

c1nnc(N[C@@H]2CC[C@@H](CN[C@H]3C[C@H]4CC[C@H]4N3)NC2)[nH]1: 0
c1nnc(N[C@@H]2CC[C@H](CN[C@@H]3C[C@@H]4CC[C@@H]4N3)NC2)[nH]1: 3